# Calculated enthalpies of homolysis of O=CC1CCCC(F)N1 (gas phase, 298.15 K, some bonds left out, ±0.5 kcal/mol)

| bond | radicals formed | enthalpy of homolysis (kcal/mol) |
| --- | --- | --- |
| C-C | [CH]=O (formyl radical) + FC1CCC[CH]N1 | 77.9 |
| C-H | O=[C]C1CCCC(F)N1 + [H] (hydrogen atom) | 90.2 |
| C-H | O=CC1CCC[C](F)N1 + [H] (hydrogen atom) | 98.1 |
| C-H | O=CC1C[CH]CC(F)N1 + [H] (hydrogen atom) | 99.8 |
| N-H | O=CC1CCCC(F)[N]1 + [H] (hydrogen atom) | 99.9 |
| C-H | O=CC1CC[CH]C(F)N1 + [H] (hydrogen atom) | 100.6 |
| C-H | O=CC1[CH]CCC(F)N1 + [H] (hydrogen atom) | 101.0 |
| C-F | O=CC1CCC[CH]N1 + [F] (fluorine atom) | 116.0 |